Conformers, computed (gas phase, atoms numbered as in the SMILES, hydrogens last, ±0.004 eV)

CC(=O)C[C@H](F)Cc1ccc(F)cc1

conformer: shape, energy above the lowest (eV)
1: C1-C2-C4-C5 -168°; C2-C4-C5-F6 -177°; C4-C5-C7-C8 44°; C5-C7-C8-C9 -105°, 0.000
2: C1-C2-C4-C5 -169°; C2-C4-C5-F6 -177°; C4-C5-C7-C8 44°; C5-C7-C8-C9 -104°, 0.000
3: C1-C2-C4-C5 -96°; C2-C4-C5-F6 59°; C4-C5-C7-C8 -68°; C5-C7-C8-C9 -81°, 0.027
4: C1-C2-C4-C5 -178°; C2-C4-C5-F6 -167°; C4-C5-C7-C8 -174°; C5-C7-C8-C9 -85°, 0.046
5: C1-C2-C4-C5 -145°; C2-C4-C5-F6 -151°; C4-C5-C7-C8 -55°; C5-C7-C8-C9 110°, 0.059

NNC(F)(F)[C@H]1CO1

1: H9-N1-N2-C3 -81°; N1-N2-C3-F4 65°; N2-C3-C6-C7 -38°, 0.000
2: H9-N1-N2-C3 -35°; N1-N2-C3-F4 -66°; N2-C3-C6-C7 -133°, 0.025
3: H9-N1-N2-C3 -38°; N1-N2-C3-F4 46°; N2-C3-C6-C7 -41°, 0.059
4: H9-N1-N2-C3 -85°; N1-N2-C3-F4 -57°; N2-C3-C6-C7 -149°, 0.080
5: H9-N1-N2-C3 -83°; N1-N2-C3-F4 62°; N2-C3-C6-C7 93°, 0.097

N#Cc1ccc(CCB(O)O)cc1

1: C5-C6-C7-C8 82°; C6-C7-C8-B9 69°; C7-C8-B9-O10 33°; C8-B9-O10-H20 177°; C8-B9-O11-H21 4°, 0.000
2: C5-C6-C7-C8 92°; C6-C7-C8-B9 -70°; C7-C8-B9-O10 -32°; C8-B9-O10-H20 -177°; C8-B9-O11-H21 -4°, 0.000
3: C5-C6-C7-C8 -101°; C6-C7-C8-B9 67°; C7-C8-B9-O10 30°; C8-B9-O10-H20 178°; C8-B9-O11-H21 -177°, 0.112
4: C5-C6-C7-C8 -117°; C6-C7-C8-B9 65°; C7-C8-B9-O10 -32°; C8-B9-O10-H20 -2°; C8-B9-O11-H21 -2°, 0.128

CC(C)/C=C\c1cccc(P(C)C)c1

1: C1-C2-C4-C5 129°; C4-C5-C6-C7 -140°; C9-C10-P11-C12 -122°, 0.000
2: C1-C2-C4-C5 -111°; C4-C5-C6-C7 -139°; C9-C10-P11-C12 17°, 0.012
3: C1-C2-C4-C5 -111°; C4-C5-C6-C7 42°; C9-C10-P11-C12 -128°, 0.025
4: C1-C2-C4-C5 -127°; C4-C5-C6-C7 -42°; C9-C10-P11-C12 -171°, 0.032
5: C1-C2-C4-C5 -128°; C4-C5-C6-C7 -42°; C9-C10-P11-C12 -111°, 0.035

FC(F)(F)O[C@H]1CC[C@H](S)C1

1: F1-C2-O5-C6 -176°; C2-O5-C6-C7 94°; C8-C9-S10-H18 178°, 0.000
2: F1-C2-O5-C6 65°; C2-O5-C6-C7 94°; C8-C9-S10-H18 -59°, 0.003
3: F1-C2-O5-C6 -175°; C2-O5-C6-C7 94°; C8-C9-S10-H18 56°, 0.005
4: F1-C2-O5-C6 -63°; C2-O5-C6-C7 149°; C8-C9-S10-H18 177°, 0.007
5: F1-C2-O5-C6 -177°; C2-O5-C6-C7 99°; C8-C9-S10-H18 66°, 0.012

N#Cc1ccc([C@H](N)CCl)cc1

1: C5-C6-C7-N8 34°; C6-C7-N8-H16 -176°; C6-C7-C9-Cl10 -175°, 0.000
2: C5-C6-C7-N8 -140°; C6-C7-N8-H16 54°; C6-C7-C9-Cl10 -66°, 0.063
3: C5-C6-C7-N8 -152°; C6-C7-N8-H16 49°; C6-C7-C9-Cl10 67°, 0.070
4: C5-C6-C7-N8 -171°; C6-C7-N8-H16 -77°; C6-C7-C9-Cl10 66°, 0.095
5: C5-C6-C7-N8 -122°; C6-C7-N8-H16 -60°; C6-C7-C9-Cl10 -177°, 0.109